Conformers, computed (isolated molecules, atoms numbered as in the SMILES, hydrogens last, machine-learned potential, ±0.004 eV)

**NC(=O)[C@H]1CC(=O)N(Cc2ccccc2)C1**

| conformer | shape | ΔE (eV) |
| --- | --- | --- |
| 1 | H17-N1-C2-O3 177°; N1-C2-C4-C5 -72°; C6-N8-C9-C10 100°; N8-C9-C10-C11 -74° | 0.000 |
| 2 | H17-N1-C2-O3 178°; N1-C2-C4-C5 110°; C6-N8-C9-C10 -118°; N8-C9-C10-C11 -126° | 0.030 |
| 3 | H17-N1-C2-O3 -3°; N1-C2-C4-C5 -68°; C6-N8-C9-C10 -92°; N8-C9-C10-C11 -105° | 0.037 |
| 4 | H17-N1-C2-O3 6°; N1-C2-C4-C5 54°; C6-N8-C9-C10 92°; N8-C9-C10-C11 103° | 0.048 |
| 5 | H17-N1-C2-O3 8°; N1-C2-C4-C5 68°; C6-N8-C9-C10 -97°; N8-C9-C10-C11 71° | 0.048 |

**NC(=O)[C@H]1CC(=O)N(Cl)C1**

| conformer | shape | ΔE (eV) |
| --- | --- | --- |
| 1 | H11-N1-C2-O3 3°; N1-C2-C4-C5 124° | 0.000 |
| 2 | H11-N1-C2-O3 -176°; N1-C2-C4-C5 -74° | 0.022 |
| 3 | H11-N1-C2-O3 -177°; N1-C2-C4-C5 63° | 0.059 |

**NC(=O)[C@H]1CC(=O)N(S)C1**

| conformer | shape | ΔE (eV) |
| --- | --- | --- |
| 1 | H11-N1-C2-O3 177°; N1-C2-C4-C5 124°; C6-N8-S9-H16 79° | 0.000 |
| 2 | H11-N1-C2-O3 177°; N1-C2-C4-C5 67°; C6-N8-S9-H16 -82° | 0.059 |
| 3 | H11-N1-C2-O3 -175°; N1-C2-C4-C5 -73°; C6-N8-S9-H16 -11° | 0.081 |

**NC(=O)[C@H]1CC(=O)N(c2ccccc2)C1**

| conformer | shape | ΔE (eV) |
| --- | --- | --- |
| 1 | H16-N1-C2-O3 4°; N1-C2-C4-C5 114°; C6-N8-C9-C10 156° | 0.000 |
| 2 | H16-N1-C2-O3 -176°; N1-C2-C4-C5 -73°; C6-N8-C9-C10 -156° | 0.029 |
| 3 | H16-N1-C2-O3 3°; N1-C2-C4-C5 160°; C6-N8-C9-C10 -159° | 0.076 |

**NC(=O)N1C[C@H](C(F)(F)F)CC1=O**

| conformer | shape | ΔE (eV) |
| --- | --- | --- |
| 1 | H14-N1-C2-O3 4°; N1-C2-N4-C5 179°; C5-C6-C7-F8 179°; hydrogen bond N1-H···O13 1.92 Å | 0.000 |
| 2 | H14-N1-C2-O3 -1°; N1-C2-N4-C5 180°; C5-C6-C7-F8 62°; hydrogen bond N1-H···O13 1.92 Å | 0.006 |

**NC(=O)N1C[C@H](C=O)CC1=O**

| conformer | shape | ΔE (eV) |
| --- | --- | --- |
| 1 | H12-N1-C2-O3 -176°; N1-C2-N4-C5 -179°; C5-C6-C7-O8 -123°; hydrogen bond N1-H···O11 1.92 Å | 0.000 |
| 2 | H12-N1-C2-O3 176°; N1-C2-N4-C5 179°; C5-C6-C7-O8 -118°; hydrogen bond N1-H···O11 1.92 Å | 0.028 |
| 3 | H12-N1-C2-O3 -2°; N1-C2-N4-C5 179°; C5-C6-C7-O8 6°; hydrogen bond N1-H···O11 1.92 Å | 0.028 |
| 4 | H12-N1-C2-O3 3°; N1-C2-N4-C5 180°; C5-C6-C7-O8 122°; hydrogen bond N1-H···O11 1.92 Å | 0.035 |
| 5 | H12-N1-C2-O3 -175°; N1-C2-N4-C5 -180°; C5-C6-C7-O8 130°; hydrogen bond N1-H···O11 1.92 Å | 0.060 |